## Computed geometry and vibrations (gas phase, Å, at the energy minimum)

### CCO/C=C/COC, C6H12O2

Vibrational wavenumbers, cm⁻¹: 57, 73, 106, 129, 173, 226, 251, 314, 344, 350, 402, 526, 670, 813, 843, 878, 941, 973, 980, 1064, 1114, 1144, 1164, 1185, 1191, 1212, 1248, 1299, 1309, 1324, 1374, 1403, 1403, 1436, 1476, 1494, 1495, 1500, 1510, 1520, 1530, 1703, 2991, 2995, 3018, 3054, 3060, 3061, 3094, 3134, 3139, 3140, 3183, 3199
Zero-point energy: 4.787 eV
Entropy at 298.15 K (vibrations below 60 cm^-1 counted as 60): 406.5 J/(mol K)
Rotational constants (GHz): 5.435, 0.758, 0.742

20
CCO/C=C/COC C6H12O2
C 2.0266 1.8327 -2.2859
H -2.3451 -0.3587 1.4380
H 1.4628 1.9299 -0.2027
H -2.2647 -2.6340 0.8766
C -1.3323 -0.3921 1.8582
H -1.3306 0.1826 2.7829
C -1.2232 -2.6498 1.2153
H 1.9204 1.1536 -3.1291
C -0.3575 0.1785 0.8786
C 1.3796 1.2509 -1.0552
H -0.9945 -3.6316 1.6196
H 1.5652 2.7827 -2.5462
H 1.8383 0.2984 -0.7766
H 0.6643 0.2964 1.2104
C -0.7414 0.5115 -0.3574
O -1.0179 -1.7184 2.2528
H -1.7667 0.3816 -0.6801
O 0.0054 1.0384 -1.3512
H -0.5760 -2.4520 0.3580
H 3.0873 1.9997 -2.1059

### CCO/C=C\COC, C6H12O2

Vibrational wavenumbers, cm⁻¹: 25, 33, 79, 114, 147, 205, 251, 292, 304, 405, 439, 575, 648, 761, 823, 907, 936, 943, 986, 1030, 1107, 1139, 1162, 1182, 1187, 1190, 1225, 1281, 1310, 1326, 1381, 1401, 1427, 1456, 1478, 1493, 1496, 1505, 1510, 1518, 1532, 1717, 2998, 3014, 3030, 3053, 3056, 3059, 3104, 3135, 3136, 3140, 3151, 3202
Zero-point energy: 4.774 eV
Entropy at 298.15 K (vibrations below 60 cm^-1 counted as 60): 413.4 J/(mol K)
Rotational constants (GHz): 3.837, 0.956, 0.845

20
CCO/C=C\COC C6H12O2
H -0.9452 0.9693 3.5500
H 2.5822 0.7623 1.0392
H 0.1800 -2.4017 -1.1823
C -1.4643 -1.4762 -2.2260
H -1.5830 -2.2884 -2.9412
H 0.6680 -1.3199 -2.4977
C -0.0557 -1.4629 -1.6911
H -1.5398 0.9578 1.8724
H -2.1770 -1.6180 -1.4165
C 1.6015 0.7703 0.5857
C 0.6900 1.9179 0.8884
H 1.2156 2.8612 0.7525
H -0.1728 1.8990 0.2167
O 0.0507 -0.3858 -0.7655
H -0.1947 -0.1000 2.3445
H 1.9609 -1.0855 -0.3702
C 1.2716 -0.2693 -0.1819
H -1.6891 -0.5361 -2.7250
C -0.6519 0.8792 2.5079
O 0.2531 1.9268 2.2400

### CCO/C=C/N, C4H9NO

Vibrational wavenumbers, cm⁻¹: 95, 166, 174, 246, 270, 332, 358, 385, 672, 778, 812, 841, 882, 924, 1048, 1099, 1144, 1191, 1200, 1274, 1307, 1340, 1383, 1403, 1435, 1494, 1510, 1532, 1654, 1728, 3002, 3040, 3052, 3132, 3139, 3189, 3213, 3520, 3614
Zero-point energy: 3.569 eV
Entropy at 298.15 K (vibrations below 60 cm^-1 counted as 60): 347.1 J/(mol K)
Rotational constants (GHz): 14.221, 1.523, 1.404

15
CCO/C=C/N C4H9NO
H 0.4425 -0.7685 3.2197
H 0.4003 0.7822 1.2557
O 0.7298 -0.7481 -0.0802
H 0.6944 -0.5665 -2.0926
H 1.9163 -0.9282 2.2561
C 0.1949 -0.2874 1.1468
H -0.8914 -0.4234 1.1448
C -0.6303 0.8610 -1.2710
H -1.9655 1.5881 -2.6050
H 0.6410 -2.1432 2.1254
C 0.8393 -1.0814 2.2552
H -0.5750 1.0499 -3.2844
H -1.0774 1.2920 -0.3883
N -0.9664 1.5179 -2.4796
C 0.2476 -0.1444 -1.2027